## Calculated bond dissociation enthalpies (isolated molecules, 298.15 K, from a machine-learned potential, ±0.5 kcal/mol)

### c1nnc2c(n1)CC2

bond,radicals formed,bond dissociation enthalpy (kcal/mol)
C-H,[c]1nnc2c(n1)CC2 + hydrogen atom ([H]),109.7
C-H,[CH]1Cc2ncnnc21 + hydrogen atom ([H]),94.3
C-H,[CH]1Cc2nncnc21 + hydrogen atom ([H]),93.7

### c1nnc2c(n1)CCO2

bond,radicals formed,bond dissociation enthalpy (kcal/mol)
C-H,[c]1nnc2c(n1)CCO2 + hydrogen atom ([H]),111.3
C-H,[CH]1Cc2ncnnc2O1 + hydrogen atom ([H]),95.9
C-H,[CH]1COc2nncnc21 + hydrogen atom ([H]),85.3